Bond dissociation enthalpies (calculated, gas phase, 298.15 K, ±0.5 kcal/mol)

**COC(=O)OCCCl**

bond: radicals formed | bond dissociation enthalpy (kcal/mol)
C-O: methoxy radical, C[O] + O=[C]OCCCl | 103.1
C-O: CO[C]=O + [O]CCCl | 102.0
C-H: [CH2]OC(=O)OCCCl + hydrogen atom, [H] | 100.0
C-H: COC(=O)OC[CH]Cl + hydrogen atom, [H] | 97.7
C-H: COC(=O)O[CH]CCl + hydrogen atom, [H] | 96.9
C-O: methyl radical, [CH3] + [O]C(=O)OCCCl | 88.8
C-O: COC([O])=O + [CH2]CCl | 88.4
C-C: [CH2]OC(=O)OC + [CH2]Cl | 87.9
C-Cl: [CH2]COC(=O)OC + chlorine atom, [Cl] | 84.6

**COC(=O)OCCF**

C-F: [CH2]COC(=O)OC + fluorine atom, [F] | 112.6
C-O: methoxy radical, C[O] + O=[C]OCCF | 103.1
C-O: CO[C]=O + [O]CCF | 102.7
C-H: [CH2]OC(=O)OCCF + hydrogen atom, [H] | 100.0
C-H: COC(=O)OC[CH]F + hydrogen atom, [H] | 99.4
C-H: COC(=O)O[CH]CF + hydrogen atom, [H] | 98.1
C-C: [CH2]OC(=O)OC + [CH2]F | 91.0
C-O: COC([O])=O + [CH2]CF | 89.3
C-O: methyl radical, [CH3] + [O]C(=O)OCCF | 88.7